Distorted molecules: computed positions (Å) and forces (meV/Å, ±9); atoms in the order of the SMILES, hydrogens last

# COC(N)(Cc1ccc(C)cc1)OC

Energy above the relaxed shape: 1784 meV

31
positions, forces
C -2.976 -1.262 -0.591 -2544 1860 -740
O -1.626 -0.971 -0.861 -1003 538 -211
C -1.386 0.415 -1.179 1081 -2075 690
N -1.870 1.248 -0.099 -581 1973 -3124
C 0.159 0.323 -1.371 477 2100 1875
C 0.989 0.223 -0.064 -1297 -830 -895
C 1.518 1.295 0.626 -389 1630 -1157
C 2.165 1.164 1.840 -820 -3194 -1019
C 2.278 -0.164 2.353 1390 3211 1663
C 3.049 -0.238 3.702 -2734 -6577 -1794
C 1.680 -1.216 1.696 2178 -433 3053
C 1.114 -1.019 0.521 -2536 -2570 -3465
O -2.052 0.822 -2.326 -135 421 -374
C -1.798 0.107 -3.526 3817 -2357 1836
H -3.745 -0.920 -1.409 1685 -143 1081
H -3.391 -0.824 0.350 765 -270 -606
H -3.128 -2.298 -0.591 325 -1594 278
H -1.151 1.238 0.597 327 614 487
H -1.995 2.214 -0.617 498 -2221 2052
H 0.474 1.272 -1.755 82 569 -859
H 0.414 -0.457 -2.039 133 -750 -571
H 1.414 2.278 0.140 101 -297 430
H 2.542 2.003 2.320 769 1200 920
H 3.751 -1.176 3.673 -1219 1657 161
H 2.255 -0.469 4.446 879 396 19
H 3.605 0.556 3.899 2075 3585 879
H 1.794 -2.178 2.164 -190 -386 -177
H 0.667 -1.946 -0.002 657 1746 707
H -1.875 -1.008 -3.314 73 1243 -298
H -2.497 0.352 -4.226 -1871 974 -1691
H -0.716 0.270 -3.957 -1997 -15 851

# C=C(C)C/C(=N\CS)OC

Energy above the relaxed shape: 262 meV

23
positions, forces
C -1.152 0.341 -1.738 68 878 340
C -0.384 1.222 -1.092 213 862 -1187
C -0.357 2.709 -1.485 -882 -531 921
C 0.624 0.856 -0.058 -370 -1255 545
C 0.623 -0.628 0.305 619 1342 -929
N -0.145 -1.257 1.067 -1181 -27 1202
C -1.195 -0.487 1.774 894 -2159 87
S -0.603 0.255 3.309 -95 119 55
O 1.596 -1.254 -0.355 312 -828 -384
C 1.656 -2.684 -0.166 1630 882 1587
H -1.848 0.680 -2.479 -171 64 -302
H -1.146 -0.692 -1.499 22 -794 178
H 0.640 3.000 -1.812 -54 34 -62
H -1.111 2.924 -2.257 438 -83 206
H -0.622 3.311 -0.584 289 -245 -609
H 1.615 1.171 -0.327 455 -29 -387
H 0.411 1.374 0.848 -278 659 802
H -1.591 0.280 1.183 -525 1366 -803
H -1.997 -1.208 1.946 90 253 317
H -0.167 -0.879 3.865 -13 -64 -39
H 2.479 -3.004 -0.792 -17 -94 -113
H 1.897 -2.897 0.911 -291 132 -1043
H 0.749 -3.152 -0.413 -1152 -481 -383